Bonds broken and formed, calculated (isolated molecules, 298.15 K, bond dissociation enthalpies in kcal/mol, from a machine-learned potential, ±0.5 kcal/mol):

CC(C)CC(O)O + Br → CC(C)CC(O)Br + O: ΔH -1.6 kcal/mol
  broken: C-O in CC(C)CC(O)O 99.8, Br-H in Br 87.2
  formed: C-Br in CC(C)CC(O)Br 70.0, O-H in O 118.6

ON=Cc1conn1 + CCl → Cc1conn1 + ON=CCl: ΔH 1.7 kcal/mol
  broken: C-C in ON=Cc1conn1 122.3, C-Cl in CCl 83.6
  formed: C-C in Cc1conn1 114.4, C-Cl in ON=CCl 89.8